Calculated conformers (isolated molecules, atoms numbered as in the SMILES, hydrogens last, from a machine-learned potential, ±0.004 eV):

CC(C)CNC(=O)OCC(C)(C)C

| conformer | shape | relative energy (eV) |
| --- | --- | --- |
| 1 | C1-C2-C4-N5 61°; C2-C4-N5-C6 76°; C4-N5-C6-O7 10°; N5-C6-O8-C9 177°; C6-O8-C9-C10 -103° | 0.000 |
| 2 | C1-C2-C4-N5 176°; C2-C4-N5-C6 -79°; C4-N5-C6-O7 -8°; N5-C6-O8-C9 -178°; C6-O8-C9-C10 104° | 0.001 |
| 3 | C1-C2-C4-N5 177°; C2-C4-N5-C6 103°; C4-N5-C6-O7 4°; N5-C6-O8-C9 180°; C6-O8-C9-C10 -104° | 0.005 |
| 4 | C1-C2-C4-N5 176°; C2-C4-N5-C6 -80°; C4-N5-C6-O7 -9°; N5-C6-O8-C9 178°; C6-O8-C9-C10 177° | 0.010 |
| 5 | C1-C2-C4-N5 -64°; C2-C4-N5-C6 100°; C4-N5-C6-O7 2°; N5-C6-O8-C9 180°; C6-O8-C9-C10 180° | 0.024 |

C/N=C(\CC#N)C(C)C

| conformer | shape | relative energy (eV) |
| --- | --- | --- |
| 1 | N2-C3-C4-C5 81°; N2-C3-C7-C8 105° | 0.000 |
| 2 | N2-C3-C4-C5 78°; N2-C3-C7-C8 112° | 0.001 |

CN(CC=O)C(=O)CC=O

| conformer | shape | relative energy (eV) |
| --- | --- | --- |
| 1 | C1-N2-C3-C4 -77°; N2-C3-C4-O5 1°; C1-N2-C6-O7 170°; N2-C6-C8-C9 -77°; C6-C8-C9-O10 116° | 0.000 |
| 2 | C1-N2-C3-C4 82°; N2-C3-C4-O5 -3°; C1-N2-C6-O7 -166°; N2-C6-C8-C9 -80°; C6-C8-C9-O10 123° | 0.000 |
| 3 | C1-N2-C3-C4 77°; N2-C3-C4-O5 -2°; C1-N2-C6-O7 -167°; N2-C6-C8-C9 179°; C6-C8-C9-O10 -132° | 0.018 |
| 4 | C1-N2-C3-C4 82°; N2-C3-C4-O5 9°; C1-N2-C6-O7 11°; N2-C6-C8-C9 -76°; C6-C8-C9-O10 111° | 0.028 |
| 5 | C1-N2-C3-C4 74°; N2-C3-C4-O5 6°; C1-N2-C6-O7 5°; N2-C6-C8-C9 78°; C6-C8-C9-O10 -118° | 0.029 |

COCC[C@@H](C(=O)O)c1ccc([N+](=O)[O-])cc1

| conformer | shape | relative energy (eV) |
| --- | --- | --- |
| 1 | C1-O2-C3-C4 178°; O2-C3-C4-C5 -56°; C3-C4-C5-C6 -178°; C4-C5-C6-O7 30°; C5-C6-O8-H26 -177° | 0.000 |
| 2 | C1-O2-C3-C4 180°; O2-C3-C4-C5 60°; C3-C4-C5-C6 66°; C4-C5-C6-O7 30°; C5-C6-O8-H26 -177° | 0.022 |
| 3 | C1-O2-C3-C4 -80°; O2-C3-C4-C5 -56°; C3-C4-C5-C6 74°; C4-C5-C6-O7 44°; C5-C6-O8-H26 -178° | 0.058 |
| 4 | C1-O2-C3-C4 177°; O2-C3-C4-C5 -56°; C3-C4-C5-C6 77°; C4-C5-C6-O7 47°; C5-C6-O8-H26 -178° | 0.068 |
| 5 | C1-O2-C3-C4 -72°; O2-C3-C4-C5 -52°; C3-C4-C5-C6 178°; C4-C5-C6-O7 29°; C5-C6-O8-H26 -177° | 0.068 |

C[Si](C)(CS(=O)(=O)N(C(=O)O)c1ccncn1)c1cc(F)nnn1

| conformer | shape | relative energy (eV) |
| --- | --- | --- |
| 1 | C1-Si2-C4-S5 -168°; Si2-C4-S5-O6 91°; C4-S5-N8-C9 -87°; S5-N8-C9-O10 166°; N8-C9-O11-H33 -5°; hydrogen bond O11-H···O6 1.69 Å | 0.000 |
| 2 | C1-Si2-C4-S5 39°; Si2-C4-S5-O6 -85°; C4-S5-N8-C9 -62°; S5-N8-C9-O10 3°; N8-C9-O11-H33 -179° | 0.048 |
| 3 | C1-Si2-C4-S5 -77°; Si2-C4-S5-O6 -79°; C4-S5-N8-C9 87°; S5-N8-C9-O10 -168°; N8-C9-O11-H33 6°; hydrogen bond O11-H···O6 1.69 Å | 0.074 |
| 4 | C1-Si2-C4-S5 -168°; Si2-C4-S5-O6 85°; C4-S5-N8-C9 72°; S5-N8-C9-O10 175°; N8-C9-O11-H33 179° | 0.116 |
| 5 | C1-Si2-C4-S5 -52°; Si2-C4-S5-O6 -58°; C4-S5-N8-C9 63°; S5-N8-C9-O10 -4°; N8-C9-O11-H33 178° | 0.130 |

NC(=O)c1c(Br)cc(OC(F)(F)F)c(C(N)=O)c1CCCO

| conformer | shape | relative energy (eV) |
| --- | --- | --- |
| 1 | H23-N1-C2-O3 168°; N1-C2-C4-C5 79°; C7-C8-O9-C10 -68°; C8-O9-C10-F11 -169°; C8-C14-C15-N16 -73°; hydrogen bond O22-H···O17 2.14 Å | 0.000 |
| 2 | H23-N1-C2-O3 168°; N1-C2-C4-C5 88°; C7-C8-O9-C10 -65°; C8-O9-C10-F11 -47°; C8-C14-C15-N16 93°; hydrogen bond N16-H···O22 2.00 Å | 0.002 |
| 3 | H23-N1-C2-O3 -171°; N1-C2-C4-C5 96°; C7-C8-O9-C10 86°; C8-O9-C10-F11 -66°; C8-C14-C15-N16 -52°; hydrogen bond N1-H···O22 1.99 Å | 0.009 |
| 4 | H23-N1-C2-O3 11°; N1-C2-C4-C5 81°; C7-C8-O9-C10 87°; C8-O9-C10-F11 -64°; C8-C14-C15-N16 -54°; hydrogen bond O22-H···O17 2.12 Å | 0.009 |
| 5 | H23-N1-C2-O3 8°; N1-C2-C4-C5 90°; C7-C8-O9-C10 91°; C8-O9-C10-F11 178°; C8-C14-C15-N16 -51°; hydrogen bond O22-H···O3 1.92 Å | 0.074 |